# Reaction enthalpies from bond strengths (calculated, gas phase, 298.15 K, bond dissociation enthalpies in kJ/mol, ±3 kJ/mol)

CSN1CCC(Cc2ccccc2)CC1 + O (water) -> CO (methanol) + SN1CCC(Cc2ccccc2)CC1; broken C-S in CSN1CCC(Cc2ccccc2)CC1 241.6, O-H in O (water) 496.4; formed C-O in CO (methanol) 384.1, S-H in SN1CCC(Cc2ccccc2)CC1 294.7; ΔH 738.0 - 678.8 = 59.2 kJ/mol